## Electron affinities of radicals, computed (isolated molecules, 298.15 K, machine-learned potential, ±0.5 kcal/mol)

radical: anion | electron affinity (kcal/mol)
- C=C[C](O)C(=O)OCN(C)C: C=C[C-](O)C(=O)OCN(C)C | 33.0
- C=CCCO[SiH2][CH]C#N: C=CCCO[SiH2][CH-]C#N | 57.4
- C=CC([O])C(=O)OCN(C)C: C=CC([O-])C(=O)OCN(C)C | 57.4
- C#Cc1cnc([NH])nc1: C#Cc1cnc([NH-])nc1 | 63.9
- [C]#Cc1cnc(N)nc1: [C-]#Cc1cnc(N)nc1 | 74.7